**Conformers, calculated (isolated molecules, atoms numbered as in the SMILES, hydrogens last, machine-learned potential, ±0.004 eV)**

**CN(C)[C@H]1C[C@](C)(/C(O)=N\O)[C@@H](OC(F)(F)F)[C@@H](C#N)[C@H]1F**

conformer,shape,energy above the lowest (eV)
1,C1-N2-C4-C5 80°; C5-C6-C8-O9 38°; C6-C8-O9-H35 173°; C8-N10-O11-H36 -179°; C6-C12-O13-C14 -123°; N2 on C4 equatorial; C7 on C6 equatorial; C8 on C6 axial; O13 on C12 axial; C19 on C18 equatorial; F22 on C21 axial,0.000
2,C1-N2-C4-C5 -57°; C5-C6-C8-O9 38°; C6-C8-O9-H35 174°; C8-N10-O11-H36 -178°; C6-C12-O13-C14 -124°; N2 on C4 equatorial; C7 on C6 equatorial; C8 on C6 axial; O13 on C12 axial; C19 on C18 equatorial; F22 on C21 axial,0.017
3,C1-N2-C4-C5 -58°; C5-C6-C8-O9 -136°; C6-C8-O9-H35 -173°; C8-N10-O11-H36 -179°; C6-C12-O13-C14 -122°; N2 on C4 equatorial; C7 on C6 equatorial; C8 on C6 axial; O13 on C12 axial; C19 on C18 equatorial; F22 on C21 axial,0.033
4,C1-N2-C4-C5 -164°; C5-C6-C8-O9 -138°; C6-C8-O9-H35 -174°; C8-N10-O11-H36 178°; C6-C12-O13-C14 -122°; N2 on C4 equatorial; C7 on C6 equatorial; C8 on C6 axial; O13 on C12 axial; C19 on C18 equatorial; F22 on C21 axial,0.044

**CN(C)[C@H]1C[C@@](C)(/C(O)=N/O)[C@H](OC(F)(F)F)[C@H](C#N)[C@@H]1F**

conformer,shape,energy above the lowest (eV)
1,C1-N2-C4-C5 -77°; C5-C6-C8-O9 57°; C6-C8-O9-H35 177°; C8-N10-O11-H36 178°; C6-C12-O13-C14 133°; N2 on C4 equatorial; C7 on C6 axial; C8 on C6 equatorial; O13 on C12 equatorial; C19 on C18 axial; F22 on C21 equatorial; hydrogen bond O9-H···O11 1.94 Å,0.000
2,C1-N2-C4-C5 78°; C5-C6-C8-O9 58°; C6-C8-O9-H35 178°; C8-N10-O11-H36 177°; C6-C12-O13-C14 134°; N2 on C4 equatorial; C7 on C6 axial; C8 on C6 equatorial; O13 on C12 equatorial; C19 on C18 axial; F22 on C21 equatorial; hydrogen bond O9-H···O11 1.94 Å,0.052
3,C1-N2-C4-C5 -76°; C5-C6-C8-O9 -152°; C6-C8-O9-H35 -177°; C8-N10-O11-H36 179°; C6-C12-O13-C14 130°; N2 on C4 equatorial; C7 on C6 axial; C8 on C6 equatorial; O13 on C12 equatorial; C19 on C18 axial; F22 on C21 equatorial; hydrogen bond O9-H···O11 1.94 Å,0.062
4,C1-N2-C4-C5 -170°; C5-C6-C8-O9 59°; C6-C8-O9-H35 178°; C8-N10-O11-H36 177°; C6-C12-O13-C14 137°; N2 on C4 equatorial; C7 on C6 axial; C8 on C6 equatorial; O13 on C12 equatorial; C19 on C18 axial; F22 on C21 equatorial; hydrogen bond O9-H···O11 1.93 Å,0.107
5,C1-N2-C4-C5 78°; C5-C6-C8-O9 -154°; C6-C8-O9-H35 -176°; C8-N10-O11-H36 180°; C6-C12-O13-C14 128°; N2 on C4 equatorial; C7 on C6 axial; C8 on C6 equatorial; O13 on C12 equatorial; C19 on C18 axial; F22 on C21 equatorial; hydrogen bond O9-H···O11 1.94 Å,0.111

**C[Si](C)(C)[C@H](Cl)c1cc(Cn2ncnn2)nc(OCCO)c1**

conformer,shape,energy above the lowest (eV)
1,C1-Si2-C5-Cl6 64°; Si2-C5-C7-C8 -81°; C8-C9-C10-N11 29°; C9-C10-N11-N12 77°; N16-C17-O18-C19 12°; hydrogen bond O21-H···N16 1.90 Å,0.000
2,C1-Si2-C5-Cl6 64°; Si2-C5-C7-C8 -82°; C8-C9-C10-N11 1°; C9-C10-N11-N12 -88°; N16-C17-O18-C19 1°,0.011
3,C1-Si2-C5-Cl6 -55°; Si2-C5-C7-C8 -81°; C8-C9-C10-N11 17°; C9-C10-N11-N12 78°; N16-C17-O18-C19 -2°,0.033
4,C1-Si2-C5-Cl6 178°; Si2-C5-C7-C8 78°; C8-C9-C10-N11 -73°; C9-C10-N11-N12 76°; N16-C17-O18-C19 -3°,0.062
5,C1-Si2-C5-Cl6 -58°; Si2-C5-C7-C8 -89°; C8-C9-C10-N11 -112°; C9-C10-N11-N12 72°; N16-C17-O18-C19 -1°,0.139

**O=N[C@H]([SiH3])CC1CCC1**

conformer,shape,energy above the lowest (eV)
1,O1-N2-C3-Si4 107°; N2-C3-C5-C6 -69°; C3-C5-C6-C7 -171°,0.000
2,O1-N2-C3-Si4 -100°; N2-C3-C5-C6 -71°; C3-C5-C6-C7 175°,0.010
3,O1-N2-C3-Si4 110°; N2-C3-C5-C6 -166°; C3-C5-C6-C7 169°,0.015
4,O1-N2-C3-Si4 107°; N2-C3-C5-C6 -71°; C3-C5-C6-C7 -173°,0.038
5,O1-N2-C3-Si4 109°; N2-C3-C5-C6 -164°; C3-C5-C6-C7 -78°,0.044

**CC(=O)C[C@](N)(C#N)COC(C)=O**

conformer,shape,energy above the lowest (eV)
1,C1-C2-C4-C5 172°; C2-C4-C5-N6 62°; C4-C5-N6-H19 -67°; C4-C5-C9-O10 -179°; C5-C9-O10-C11 -177°; hydrogen bond N6-H···O3 2.19 Å,0.000
2,C1-C2-C4-C5 169°; C2-C4-C5-N6 63°; C4-C5-N6-H19 -64°; C4-C5-C9-O10 -62°; C5-C9-O10-C11 101°; hydrogen bond N6-H···O3 2.16 Å,0.063
3,C1-C2-C4-C5 180°; C2-C4-C5-N6 -59°; C4-C5-N6-H19 -176°; C4-C5-C9-O10 178°; C5-C9-O10-C11 -174°; hydrogen bond N6-H···O3 2.21 Å,0.075
4,C1-C2-C4-C5 169°; C2-C4-C5-N6 63°; C4-C5-N6-H19 179°; C4-C5-C9-O10 -54°; C5-C9-O10-C11 -169°; hydrogen bond N6-H···O3 2.15 Å,0.084
5,C1-C2-C4-C5 -164°; C2-C4-C5-N6 -62°; C4-C5-N6-H19 -69°; C4-C5-C9-O10 49°; C5-C9-O10-C11 175°; hydrogen bond N6-H···O3 2.21 Å,0.098

**CSSCc1ccco1**

conformer,shape,energy above the lowest (eV)
1,C1-S2-S3-C4 90°; S2-S3-C4-C5 -58°; S3-C4-C5-C6 106°,0.000
2,C1-S2-S3-C4 86°; S2-S3-C4-C5 -63°; S3-C4-C5-C6 -79°,0.052
3,C1-S2-S3-C4 86°; S2-S3-C4-C5 67°; S3-C4-C5-C6 -100°,0.077
4,C1-S2-S3-C4 87°; S2-S3-C4-C5 -175°; S3-C4-C5-C6 -96°,0.097
5,C1-S2-S3-C4 -78°; S2-S3-C4-C5 -42°; S3-C4-C5-C6 -77°,0.109